Calculated geometry and vibrations (isolated molecules, Å, at the energy minimum)

**C=C(C)[C@@H]1CC[C@H](C2CCC2)CC1, C13H22**

35
C=C(C)[C@@H]1CC[C@H](C2CCC2)CC1 C13H22
C 0.0056 1.0913 4.0287
C 0.4495 0.6512 2.8483
C 1.9180 0.4616 2.5930
C -0.5105 0.3287 1.7310
C -0.3688 -1.1090 1.2258
C -1.4320 -1.4045 0.1756
C -1.3310 -0.4757 -1.0374
C -0.1694 -0.8410 -1.9648
C 1.2208 -0.1520 -1.9647
C 1.2749 -0.3915 -3.4871
C -0.2659 -0.4672 -3.4609
C -1.3461 0.9865 -0.5770
C -0.3606 1.2946 0.5521
H -1.0518 1.2201 4.2167
H 0.6879 1.3327 4.8327
H 2.5028 0.7828 3.4523
H 2.2489 1.0309 1.7233
H 2.1499 -0.5860 2.3964
H -1.5249 0.4392 2.1307
H 0.6255 -1.2498 0.7915
H -0.4561 -1.8063 2.0616
H -1.3642 -2.4433 -0.1546
H -2.4175 -1.2828 0.6359
H -2.2338 -0.6348 -1.6376
H -0.0023 -1.9213 -1.9068
H 2.0081 -0.5629 -1.3340
H 1.1241 0.9155 -1.7718
H 1.7081 -1.3635 -3.7190
H 1.7444 0.3686 -4.1070
H -0.7700 -1.1624 -4.1298
H -0.7026 0.5263 -3.5783
H -2.3545 1.2191 -0.2231
H -1.1582 1.6511 -1.4244
H -0.5117 2.3190 0.8990
H 0.6636 1.2347 0.1835

Harmonic vibrations (cm^-1): 30, 40, 53, 140, 164, 181, 194, 212, 246, 276, 315, 353, 380, 428, 485, 495, 524, 538, 580, 698, 730, 749, 793, 796, 822, 852, 902, 910, 918, 924, 934, 947, 956, 977, 984, 1007, 1021, 1054, 1062, 1065, 1093, 1097, 1111, 1118, 1160, 1190, 1196, 1209, 1241, 1254, 1262, 1265, 1276, 1290, 1299, 1318, 1325, 1328, 1341, 1371, 1375, 1382, 1389, 1401, 1406, 1419, 1456, 1481, 1485, 1489, 1493, 1495, 1497, 1502, 1506, 1520, 1696, 2998, 3004, 3014, 3018, 3022, 3024, 3034, 3043, 3047, 3057, 3058, 3064, 3066, 3072, 3092, 3100, 3108, 3115, 3124, 3131, 3138, 3226
Zero-point energy: 203.0 kcal/mol
Entropy at 298.15 K (vibrations below 60 cm^-1 counted as 60): 472.4 J/(mol K)
Rotational constants (GHz): 1.543, 0.451, 0.412

**NC(=O)c1cccc2ccc(Br)cc12, C11H8BrNO**

22
NC(=O)c1cccc2ccc(Br)cc12 C11H8BrNO
N -1.2003 -2.9502 -1.3189
C -1.4965 -1.6799 -0.9171
O -2.5169 -1.1152 -1.2630
C -0.4938 -1.0679 0.0132
C 0.0650 -1.8452 1.0025
C 0.9857 -1.3066 1.9239
C 1.3486 0.0098 1.8319
C 0.8042 0.8405 0.8228
C 1.1921 2.1990 0.7162
C 0.6788 3.0054 -0.2628
C -0.2526 2.4634 -1.1717
Br -0.9444 3.5941 -2.5166
C -0.6662 1.1610 -1.1062
C -0.1392 0.3110 -0.0979
H -1.8066 -3.3555 -2.0094
H -0.2629 -3.2967 -1.2451
H -0.2313 -2.8811 1.0928
H 1.3969 -1.9368 2.6990
H 2.0573 0.4369 2.5291
H 1.9094 2.5933 1.4238
H 0.9732 4.0405 -0.3490
H -1.4003 0.7802 -1.7976

Harmonic vibrations (cm^-1): 56, 72, 114, 125, 187, 234, 257, 270, 343, 347, 380, 414, 459, 504, 516, 570, 571, 602, 625, 660, 707, 762, 768, 804, 846, 849, 863, 915, 941, 977, 994, 1022, 1080, 1102, 1102, 1164, 1173, 1218, 1239, 1282, 1344, 1370, 1399, 1408, 1472, 1480, 1536, 1619, 1625, 1629, 1661, 1754, 3179, 3182, 3190, 3207, 3214, 3236, 3599, 3736
Zero-point energy: 102.9 kcal/mol
Entropy at 298.15 K (vibrations below 60 cm^-1 counted as 60): 454.4 J/(mol K)
Rotational constants (GHz): 0.868, 0.322, 0.239

**C(=N/[C@H]1CC[C@@H]2CCNC[C@@H]2SC1)/c1cccs1, C14H20N2S2**

38
C(=N/[C@H]1CC[C@@H]2CCNC[C@@H]2SC1)/c1cccs1 C14H20N2S2
C 0.8040 2.6344 2.3618
N -0.2512 2.0204 1.9939
C -0.2680 1.2037 0.7894
C 0.1445 -0.2273 1.1608
C 0.4368 -1.1258 -0.0456
C -0.7220 -1.9680 -0.5849
C -0.3912 -2.4455 -1.9985
C -1.5317 -3.2405 -2.6223
N -2.8051 -2.5289 -2.6080
C -3.1459 -2.1038 -1.2607
C -2.0777 -1.2574 -0.5621
S -2.0111 0.4106 -1.2903
C -1.6769 1.3428 0.2189
C 2.1566 2.7216 1.8057
C 3.1176 3.5353 2.3645
C 4.3692 3.4647 1.7107
C 4.3503 2.5869 0.6622
S 2.8191 1.8574 0.4662
H 0.7132 3.2201 3.2761
H 0.4283 1.5746 0.0288
H 1.0522 -0.1442 1.7611
H -0.6125 -0.6627 1.8186
H 0.8132 -0.4996 -0.8590
H 1.2489 -1.8107 0.2083
H -0.8386 -2.8515 0.0570
H 0.5252 -3.0412 -1.9795
H -0.1908 -1.5659 -2.6185
H -1.2947 -3.5087 -3.6514
H -1.6773 -4.1744 -2.0714
H -2.7525 -1.7194 -3.2164
H -3.2982 -3.0088 -0.6639
H -4.0889 -1.5595 -1.2852
H -2.3957 -1.1031 0.4715
H -1.8518 2.3885 -0.0343
H -2.4056 1.0635 0.9810
H 2.9132 4.1592 3.2222
H 5.2405 4.0298 2.0006
H 5.1548 2.3333 -0.0075

Harmonic vibrations (cm^-1): 30, 33, 48, 90, 107, 136, 160, 187, 217, 230, 254, 273, 285, 306, 358, 388, 401, 443, 454, 487, 501, 521, 551, 566, 598, 609, 664, 712, 721, 727, 768, 774, 793, 801, 839, 843, 848, 878, 898, 915, 923, 946, 951, 957, 990, 1024, 1033, 1034, 1070, 1073, 1097, 1100, 1112, 1124, 1142, 1170, 1186, 1220, 1226, 1228, 1252, 1254, 1262, 1275, 1289, 1297, 1317, 1330, 1354, 1362, 1366, 1375, 1378, 1392, 1398, 1402, 1406, 1434, 1462, 1463, 1476, 1482, 1490, 1496, 1498, 1499, 1550, 1674, 2982, 3005, 3015, 3016, 3022, 3026, 3033, 3046, 3050, 3063, 3069, 3077, 3089, 3091, 3098, 3108, 3209, 3230, 3252, 3499
Zero-point energy: 203.3 kcal/mol
Entropy at 298.15 K (vibrations below 60 cm^-1 counted as 60): 537.2 J/(mol K)
Rotational constants (GHz): 0.876, 0.169, 0.153